Bonds broken and formed (computed, isolated molecules, 298.15 K, bond dissociation enthalpies in kJ/mol, from a machine-learned potential, ±2 kJ/mol)

CC(C)C1CCC([SiH3])C1 + [H][H] → C + CCC1CCC([SiH3])C1
Broken: C-C in CC(C)C1CCC([SiH3])C1 369.5, H-H in [H][H] 435.4
Formed: C-H in C 438.0, C-H in CCC1CCC([SiH3])C1 413.2
ΔH = 804.9 - 851.2 = -46.3 kJ/mol

COC(=O)c1coc(C(C)C)n1 + C → CC(=O)c1coc(C(C)C)n1 + CO
Broken: C-O in COC(=O)c1coc(C(C)C)n1 420.8, C-H in C 438.0
Formed: C-C in CC(=O)c1coc(C(C)C)n1 368.3, O-H in CO 438.1
ΔH = 858.8 - 806.4 = 52.4 kJ/mol

N#Cc1cc(Cl)nc([N+](=O)[O-])n1 + N → NCl + N#Cc1ccnc([N+](=O)[O-])n1
Broken: Cl-C in N#Cc1cc(Cl)nc([N+](=O)[O-])n1 386.6, N-H in N 448.6
Formed: Cl-N in NCl 256.4, C-H in N#Cc1ccnc([N+](=O)[O-])n1 456.7
ΔH = 835.2 - 713.1 = 122.1 kJ/mol